**Calculated conformers (gas phase, atoms numbered as in the SMILES, hydrogens last, from a machine-learned potential, ±0.1 kcal/mol)**

**CC(=O)O[C@H](Br)CCN(C)C**

conformer: shape, ΔE (kcal/mol)
- 1: C1-C2-O4-C5 177°; C2-O4-C5-Br6 -84°; O4-C5-C7-C8 -62°; C5-C7-C8-N9 -53°; C7-C8-N9-C10 169°, 0.00
- 2: C1-C2-O4-C5 178°; C2-O4-C5-Br6 -151°; O4-C5-C7-C8 -176°; C5-C7-C8-N9 51°; C7-C8-N9-C10 67°, 0.86
- 3: C1-C2-O4-C5 -173°; C2-O4-C5-Br6 -139°; O4-C5-C7-C8 -68°; C5-C7-C8-N9 70°; C7-C8-N9-C10 -165°, 1.08
- 4: C1-C2-O4-C5 177°; C2-O4-C5-Br6 -84°; O4-C5-C7-C8 -63°; C5-C7-C8-N9 -166°; C7-C8-N9-C10 172°, 1.49
- 5: C1-C2-O4-C5 176°; C2-O4-C5-Br6 -83°; O4-C5-C7-C8 -176°; C5-C7-C8-N9 166°; C7-C8-N9-C10 67°, 1.53

**CC(=O)Nc1cc2ccc(CN)cc2o1**

- 1: C1-C2-N4-C5 -178°; C2-N4-C5-C6 0°; C9-C10-C11-N12 -144°; C10-C11-N12-H25 66°, 0.00
- 2: C1-C2-N4-C5 179°; C2-N4-C5-C6 0°; C9-C10-C11-N12 -89°; C10-C11-N12-H25 -59°, 0.16
- 3: C1-C2-N4-C5 178°; C2-N4-C5-C6 0°; C9-C10-C11-N12 -46°; C10-C11-N12-H25 -64°, 0.34
- 4: C1-C2-N4-C5 -1°; C2-N4-C5-C6 6°; C9-C10-C11-N12 -145°; C10-C11-N12-H25 67°, 2.29
- 5: C1-C2-N4-C5 0°; C2-N4-C5-C6 -1°; C9-C10-C11-N12 -89°; C10-C11-N12-H25 58°, 2.52

**O=P(O)(O)OCc1ccco1**

- 1: O1-P2-O3-H12 72°; O1-P2-O4-H13 -17°; O1-P2-O5-C6 -37°; P2-O5-C6-C7 -93°; O5-C6-C7-C8 -118°, 0.00
- 2: O1-P2-O3-H12 -177°; O1-P2-O4-H13 -47°; O1-P2-O5-C6 37°; P2-O5-C6-C7 63°; O5-C6-C7-C8 -96°, 0.35
- 3: O1-P2-O3-H12 169°; O1-P2-O4-H13 67°; O1-P2-O5-C6 -34°; P2-O5-C6-C7 -92°; O5-C6-C7-C8 -117°, 0.81
- 4: O1-P2-O3-H12 -30°; O1-P2-O4-H13 -37°; O1-P2-O5-C6 -39°; P2-O5-C6-C7 96°; O5-C6-C7-C8 -86°, 0.82

**COc1ccc([C@H](CN)CC(F)(F)F)cc1**

- 1: C1-O2-C3-C4 -2°; C5-C6-C7-C8 -120°; C6-C7-C8-N9 56°; C7-C8-N9-H25 -56°; C6-C7-C10-C11 -69°, 0.00
- 2: C1-O2-C3-C4 -1°; C5-C6-C7-C8 -116°; C6-C7-C8-N9 173°; C7-C8-N9-H25 -72°; C6-C7-C10-C11 -70°, 0.00
- 3: C1-O2-C3-C4 -2°; C5-C6-C7-C8 -97°; C6-C7-C8-N9 -66°; C7-C8-N9-H25 74°; C6-C7-C10-C11 -69°, 0.20
- 4: C1-O2-C3-C4 0°; C5-C6-C7-C8 58°; C6-C7-C8-N9 55°; C7-C8-N9-H25 -53°; C6-C7-C10-C11 -171°, 0.57
- 5: C1-O2-C3-C4 -1°; C5-C6-C7-C8 -116°; C6-C7-C8-N9 171°; C7-C8-N9-H25 -55°; C6-C7-C10-C11 -69°, 1.21

**COCc1ccc(C2CC2)cc1**

- 1: C1-O2-C3-C4 -68°; O2-C3-C4-C5 -47°; C6-C7-C8-C9 145°, 0.00
- 2: C1-O2-C3-C4 -179°; O2-C3-C4-C5 -146°; C6-C7-C8-C9 145°, 0.63
- 3: C1-O2-C3-C4 -68°; O2-C3-C4-C5 -46°; C6-C7-C8-C9 -57°, 0.93
- 4: C1-O2-C3-C4 68°; O2-C3-C4-C5 47°; C6-C7-C8-C9 -55°, 0.93
- 5: C1-O2-C3-C4 68°; O2-C3-C4-C5 -129°; C6-C7-C8-C9 68°, 0.97

**CC(=O)C[C@]12CCC[C@H](C(F)(F)F)S[C@H]1c1cncnc1CO2**

- 1: C1-C2-C4-C5 -75°; C2-C4-C5-C6 -47°; C8-C9-C10-F11 60°, 0.00
- 2: C1-C2-C4-C5 -77°; C2-C4-C5-C6 -48°; C8-C9-C10-F11 -59°, 0.05
- 3: C1-C2-C4-C5 -160°; C2-C4-C5-C6 54°; C8-C9-C10-F11 57°, 0.48
- 4: C1-C2-C4-C5 -171°; C2-C4-C5-C6 68°; C8-C9-C10-F11 53°, 0.79